Calculated acidities (gas phase, 298.15 K, ±2 kJ/mol):

C=CC1(N(C)C)CCc2c(csc2S(C)(=O)=O)C1

| ion formed | atom | deprotonation enthalpy (kJ/mol) |
| --- | --- | --- |
| C=CC1(N(C)C)CCc2c(csc2S([CH2-])(=O)=O)C1 | C | 1514 |

CS(=O)(=O)c1cscc1C=O

| ion formed | atom | deprotonation enthalpy (kJ/mol) |
| --- | --- | --- |
| [CH2-]S(=O)(=O)c1cscc1C=O | C | 1483 |